A relaxed molecule, calculated positions (Å). Atoms in no particular order

{"atoms": ["C", "H", "O", "C", "C", "N", "H", "Cl", "H", "H", "H", "N", "H", "C", "H", "S"],
 "positions": [[-0.798, 0.851, -0.934], [2.589, 0.266, 2.27], [-0.331, 1.766, -0.277], [-1.839, 1.075, -1.995], [0.419, -1.024, 0.193], [1.039, -0.132, 0.982], [0.757, 0.837, 0.874], [0.958, -0.797, 3.577], [2.371, -1.459, 1.821], [-0.884, -1.164, -1.33], [-2.819, 1.081, -1.52], [-0.448, -0.466, -0.749], [-1.67, 2.048, -2.446], [1.879, -0.523, 2.057], [-1.827, 0.302, -2.76], [0.602, -2.663, 0.238]]}

SMILES: CC(=O)NC(=S)NCCl